Calculated proton affinities (gas phase, 298.15 K, machine-learned potential, ±0.02 eV)

**CCc1ccc(C(=O)OC)cc1**

{"ion_formed": "CCc1ccc(C(=[OH+])OC)cc1", "atom": "O", "proton_affinity_ev": 8.919}

**CCc1ccc(C(N)=O)cc1**

{"ion_formed": "CCc1ccc(C(N)=[OH+])cc1", "atom": "O", "proton_affinity_ev": 9.362}